Conformers of CN(C)[C@H]1CC[C@H](CC(=O)O)C1=O (calculated, gas phase, atoms numbered as in the SMILES, hydrogens last, machine-learned potential, ±0.1 kcal/mol):

conformer: shape | energy above the lowest (kcal/mol)
- 1: C1-N2-C4-C5 -74°; C6-C7-C8-C9 -64°; C7-C8-C9-O10 -6°; C8-C9-O11-H28 178° | 0.00
- 2: C1-N2-C4-C5 172°; C6-C7-C8-C9 -63°; C7-C8-C9-O10 -6°; C8-C9-O11-H28 178° | 0.23
- 3: C1-N2-C4-C5 -74°; C6-C7-C8-C9 72°; C7-C8-C9-O10 10°; C8-C9-O11-H28 -178° | 0.72
- 4: C1-N2-C4-C5 53°; C6-C7-C8-C9 73°; C7-C8-C9-O10 10°; C8-C9-O11-H28 -179° | 0.84
- 5: C1-N2-C4-C5 64°; C6-C7-C8-C9 72°; C7-C8-C9-O10 9°; C8-C9-O11-H28 -179° | 1.68